Effects of one substituent (calculated, gas phase, 298.15 K, ±0.02 eV)

Addition of methanol to the carbonyl group with CO:

substituent: molecule | product | reaction enthalpy (eV)
- chloro: C=CCC(=O)CCl | C=CCC(O)(CCl)OC | -0.561
- carbamoyl: C=CCC(=O)CC(N)=O | C=CCC(O)(CC(N)=O)OC | -0.556
- amino: C=CCC(=O)CN | C=CCC(O)(CN)OC | -0.550
- bromo: C=CCC(=O)CBr | C=CCC(O)(CBr)OC | -0.542
- fluoro: C=CCC(=O)CF | C=CCC(O)(CF)OC | -0.494
- phenyl: C=CCC(=O)Cc1ccccc1 | C=CCC(O)(Cc1ccccc1)OC | -0.456
- ethynyl: C#CCC(=O)CC=C | C#CCC(O)(CC=C)OC | -0.442
- ethyl: C=CCC(=O)CCC | C=CCC(O)(CCC)OC | -0.439
- benzyl: C=CCC(=O)CCc1ccccc1 | C=CCC(O)(CCc1ccccc1)OC | -0.415
- aminomethyl: C=CCC(=O)CCN | C=CCC(O)(CCN)OC | -0.403
- hydroperoxy: C=CCC(=O)COO | C=CCC(O)(COO)OC | -0.400
- isopropyl: C=CCC(=O)CC(C)C | C=CCC(O)(CC(C)C)OC | -0.333

Bond dissociation enthalpy:

substituent: molecule | product | bond dissociation enthalpy (eV)
- acetyl: CC(=O)CC(=O)Nc1cccc(Cl)c1 | CC(=O)CC(=O)Nc1cc[c]c(Cl)c1 + [H] | 4.992
- methoxy: COCC(=O)Nc1cccc(Cl)c1 | COCC(=O)Nc1cc[c]c(Cl)c1 + [H] | 4.993
- cyclopropyl: O=C(CC1CC1)Nc1cccc(Cl)c1 | O=C(CC1CC1)Nc1cc[c]c(Cl)c1 + [H] | 4.993
- carboxy: O=C(O)CC(=O)Nc1cccc(Cl)c1 | O=C(O)CC(=O)Nc1cc[c]c(Cl)c1 + [H] | 4.993
- formyl: O=CCC(=O)Nc1cccc(Cl)c1 | O=CCC(=O)Nc1cc[c]c(Cl)c1 + [H] | 4.993
- hydroxy: O=C(CO)Nc1cccc(Cl)c1 | O=C(CO)Nc1cc[c]c(Cl)c1 + [H] | 4.993
- ethynyl: C#CCC(=O)Nc1cccc(Cl)c1 | C#CCC(=O)Nc1cc[c]c(Cl)c1 + [H] | 4.995
- H: CC(=O)Nc1cccc(Cl)c1 | CC(=O)Nc1cc[c]c(Cl)c1 + [H] | 4.996
- methyl: CCC(=O)Nc1cccc(Cl)c1 | CCC(=O)Nc1cc[c]c(Cl)c1 + [H] | 4.997
- trifluoromethyl: O=C(CC(F)(F)F)Nc1cccc(Cl)c1 | O=C(CC(F)(F)F)Nc1cc[c]c(Cl)c1 + [H] | 4.999
- cyano: N#CCC(=O)Nc1cccc(Cl)c1 | N#CCC(=O)Nc1cc[c]c(Cl)c1 + [H] | 5.000
- nitro: O=C(C[N+](=O)[O-])Nc1cccc(Cl)c1 | O=C(C[N+](=O)[O-])Nc1cc[c]c(Cl)c1 + [H] | 5.000

substituent: molecule | product | bond dissociation enthalpy (eV)
- dimethylamino: CC(=O)CCC(C(=O)O)N(C)C | CC(=O)CC[C](C(=O)O)N(C)C + [H] | 3.591
- 4-cyanophenyl: CC(=O)CCC(C(=O)O)c1ccc(C#N)cc1 | CC(=O)CC[C](C(=O)O)c1ccc(C#N)cc1 + [H] | 3.736
- phenyl: CC(=O)CCC(C(=O)O)c1ccccc1 | CC(=O)CC[C](C(=O)O)c1ccccc1 + [H] | 3.817
- methyl: CC(=O)CCC(C)C(=O)O | C[C](CCC(C)=O)C(=O)O + [H] | 3.905
- aminomethyl: CC(=O)CCC(CN)C(=O)O | CC(=O)CC[C](CN)C(=O)O + [H] | 3.980
- isopropyl: CC(=O)CCC(C(=O)O)C(C)C | CC(=O)CC[C](C(=O)O)C(C)C + [H] | 3.988
- H: CC(=O)CCCC(=O)O | CC(=O)CC[CH]C(=O)O + [H] | 4.086